Reaction enthalpies from bond strengths (computed, isolated molecules, 298.15 K, bond dissociation enthalpies in kJ/mol, ±2 kJ/mol)

C=C(C=CN)C(F)(F)F + hydrogen fluoride, F -> NF + C=CC(=C)C(F)(F)F
Broken: N-C in C=C(C=CN)C(F)(F)F 437.8, F-H in hydrogen fluoride, F 570.3
Formed: N-F in NF 291.8, C-H in C=CC(=C)C(F)(F)F 469.1
ΔH = 1008.1 - 760.9 = 247.2 kJ/mol